Geometry (computed, gas phase, Å, at the energy minimum)

28
C10H16O2
O 0.493 1.210 0.860
C -1.410 -0.219 0.637
H 1.055 1.505 -3.395
H -0.357 1.422 -1.266
H 1.929 -0.164 2.855
H -1.722 1.090 -2.342
C -0.944 0.631 -1.725
H 1.626 0.130 4.557
C 1.412 -0.552 3.733
H 1.108 0.101 -4.461
H -0.357 1.083 -4.366
C -0.446 0.629 1.370
H 1.770 -1.387 -2.536
H -2.006 -0.879 1.256
H 1.765 -1.547 3.982
C 1.129 -0.807 -1.872
H -2.367 -0.895 -1.066
H 0.783 -1.464 -1.075
C -0.035 -0.201 -2.644
H -0.149 1.575 3.250
C -0.071 -0.572 3.490
C -1.616 -0.207 -0.689
H 1.729 -0.019 -1.414
C 0.469 0.671 -3.787
C -0.662 0.691 2.878
H -0.634 -1.014 -3.068
H -1.723 0.720 3.113
O -0.766 -1.534 3.726

Structure: CC(=O)CC(=O)/C=C\CC(C)C

22
C8H9F3O2
C -0.742 0.290 0.302
H 1.304 -2.161 0.101
H -3.806 1.085 -1.877
O -1.085 -0.870 0.430
C 2.911 -2.052 1.462
C 1.703 -0.097 0.525
H 2.702 0.314 0.448
F 3.879 -1.982 0.537
H 0.845 -1.675 1.711
O -1.195 2.644 -1.802
C 0.673 0.711 0.241
H -2.723 1.022 0.512
C -1.771 1.396 0.143
C 1.600 -1.533 0.942
C -1.859 1.747 -1.338
H -2.637 1.101 -3.219
H -2.580 -0.166 -1.955
H 0.864 1.736 -0.046
F 3.337 -1.353 2.524
F 2.812 -3.329 1.839
H -1.459 2.287 0.684
C -2.772 0.887 -2.164

Structure: CC(=O)CC(=O)/C=C\CC(F)(F)F

23
C8H11NO3
H -1.716 0.315 2.820
C -0.632 -0.604 1.217
O 1.549 0.321 -0.871
O 0.251 1.454 4.115
C 0.898 0.524 -3.156
C -1.562 -0.403 0.277
H 1.262 0.871 1.163
H -0.216 -1.795 -2.563
C -0.045 -1.293 -1.615
O -2.281 -0.561 -1.949
H 0.392 -1.980 -0.895
C -1.395 -0.761 -1.142
H 1.316 -0.181 -3.875
C -0.737 -0.117 2.620
H -2.497 0.091 0.511
H 1.921 1.937 2.356
N 1.253 1.231 2.103
H 1.484 1.437 -3.147
H -0.128 0.725 -3.468
C 0.889 -0.106 -1.796
H 0.291 -1.105 0.954
H -0.595 -0.938 3.324
C 0.298 0.937 3.016

Structure: CC(=O)CC(=O)/C=C/CC(N)=O

21
C8H10O3
C 0.309 1.240 1.982
C 0.003 -1.104 -2.425
C -0.904 0.647 -0.113
H 0.498 -0.875 1.821
H 0.447 -1.484 -3.348
H -1.070 -1.018 -2.601
C -0.963 1.457 1.169
O 0.752 -2.084 -0.342
H 1.454 0.547 -2.627
H -1.839 1.133 1.726
C 0.209 0.986 -1.028
O 1.142 2.114 2.074
H 1.393 -0.150 3.180
H -1.026 2.519 0.933
H -0.309 -3.151 -1.667
H 0.753 1.896 -0.812
H -0.380 -0.340 3.246
O -1.710 -0.234 -0.340
C 0.603 0.212 -2.048
C 0.473 -0.116 2.606
C 0.164 -2.194 -1.387

Structure: CC(=O)CC(=O)/C=C\CC=O

23
C8H12O3
H -0.999 0.105 2.945
H -0.287 1.445 -1.781
H -1.782 0.140 1.341
H 1.309 0.019 -2.453
C 1.018 1.752 2.475
H -1.375 -1.376 -2.809
O 0.532 -1.770 2.441
C -0.642 -1.028 -0.842
H 1.555 0.899 2.891
H 0.676 -2.472 -0.023
C 0.307 -0.048 -2.886
H -1.311 -0.210 -0.611
C 0.028 1.276 1.454
H 1.705 2.466 2.032
C -0.001 -1.646 0.158
H 0.479 2.221 3.299
C -0.074 -1.196 1.557
O -0.063 1.774 0.351
H 0.178 -2.160 -2.461
C -0.834 0.093 1.871
C -0.420 -1.263 -2.294
H 0.411 -0.177 -3.962
O -0.408 1.156 -2.692

Structure: CC(=O)CC(=O)/C=C/CCO